## Computed geometry (isolated molecules, Å, at the energy minimum)

30
C15H13BrO
C 1.96 1.26 -1.15
H -4.07 -1.70 2.30
C -3.37 -1.41 0.29
C 0.03 -0.16 -0.78
C -1.11 -0.58 0.06
H 1.56 -0.87 -3.74
C 4.11 1.97 -2.79
H -4.29 -1.74 -0.16
H 2.60 2.07 -0.80
H -1.40 -0.18 5.63
C 0.29 -0.78 -2.01
H -2.57 -1.68 4.24
C -3.25 -1.38 1.68
C -1.00 -0.56 1.45
C 1.36 -0.39 -2.80
C 0.88 0.86 -0.37
C 2.20 0.64 -2.37
H 4.85 2.07 -3.58
C -2.31 -1.00 -0.51
C -1.35 -0.08 4.56
H 3.58 2.92 -2.67
C -2.07 -0.93 2.27
H -2.42 -1.00 -1.59
H -0.06 -0.27 1.90
O 3.23 0.95 -3.21
C -1.99 -0.92 3.74
Br -0.34 1.43 4.05
H 0.70 1.37 0.56
H 4.60 1.71 -1.85
H -0.34 -1.59 -2.34
SMILES: COc1ccc(-c2cccc(/C=C\Br)c2)cc1

35
C16H17NO
C 1.77 1.56 2.00
C 1.39 2.90 1.99
C -1.65 -2.16 -0.74
C 3.45 3.58 2.94
C -0.36 0.95 1.00
H -1.67 -4.25 -1.34
H 4.06 3.10 2.16
H -3.06 0.83 1.29
C -1.29 -0.08 0.48
H 2.72 1.25 2.39
H 3.38 2.91 3.80
H -4.58 -0.91 0.44
C -2.66 0.01 0.71
H 1.18 -0.44 1.54
N 0.88 -2.31 -4.35
H -0.12 4.32 1.48
H -1.67 2.60 0.60
H 0.08 -4.25 -2.90
H 0.12 -1.21 -2.66
H 0.01 -2.25 -4.85
C -0.72 2.30 1.00
C -3.52 -0.98 0.24
O 2.17 3.92 2.44
H 3.92 4.51 3.24
C -3.02 -2.06 -0.47
C 0.89 0.60 1.51
C 0.63 -2.15 -2.91
H 1.46 -1.56 -4.69
C -1.15 -3.31 -1.51
H 0.26 -1.26 -0.41
H 1.61 -2.13 -2.41
C 0.14 3.27 1.49
C -0.80 -1.17 -0.24
C -0.16 -3.32 -2.42
H -3.69 -2.83 -0.83
SMILES: COc1ccc(-c2cccc(/C=C\CN)c2)cc1